Calculated conformers (gas phase, atoms numbered as in the SMILES, hydrogens last, machine-learned potential, ±0.1 kcal/mol)

CC(=O)C[C@H](Br)CCCO:

conformer	shape	relative energy (kcal/mol)
1	C1-C2-C4-C5 -172°; C2-C4-C5-Br6 -166°; C4-C5-C7-C8 -172°; C5-C7-C8-C9 -179°; C7-C8-C9-O10 62°	0.00
2	C1-C2-C4-C5 -172°; C2-C4-C5-Br6 -166°; C4-C5-C7-C8 -173°; C5-C7-C8-C9 177°; C7-C8-C9-O10 177°	0.64
3	C1-C2-C4-C5 -173°; C2-C4-C5-Br6 -165°; C4-C5-C7-C8 -151°; C5-C7-C8-C9 -62°; C7-C8-C9-O10 -60°	0.69
4	C1-C2-C4-C5 -175°; C2-C4-C5-Br6 -166°; C4-C5-C7-C8 -172°; C5-C7-C8-C9 175°; C7-C8-C9-O10 66°	0.89
5	C1-C2-C4-C5 -116°; C2-C4-C5-Br6 65°; C4-C5-C7-C8 -57°; C5-C7-C8-C9 -64°; C7-C8-C9-O10 71°	0.90

C/C(=C/CCl)C(=O)O:

conformer	shape	relative energy (kcal/mol)
1	C2-C3-C4-Cl5 142°; C1-C2-C6-O7 -163°; C2-C6-O8-H15 -180°	0.00
2	C2-C3-C4-Cl5 -113°; C1-C2-C6-O7 13°; C2-C6-O8-H15 179°	1.22
3	C2-C3-C4-Cl5 -94°; C1-C2-C6-O7 43°; C2-C6-O8-H15 3°	3.63
4	C2-C3-C4-Cl5 -152°; C1-C2-C6-O7 162°; C2-C6-O8-H15 -2°	5.24
5	C2-C3-C4-Cl5 -123°; C1-C2-C6-O7 -50°; C2-C6-O8-H15 -5°	6.65

C/C(=C\CCl)C(=O)O:

conformer	shape	relative energy (kcal/mol)
1	C2-C3-C4-Cl5 106°; C1-C2-C6-O7 0°; C2-C6-O8-H15 180°	0.00
2	C2-C3-C4-Cl5 105°; C1-C2-C6-O7 -180°; C2-C6-O8-H15 180°	0.51
3	C2-C3-C4-Cl5 -116°; C1-C2-C6-O7 -27°; C2-C6-O8-H15 -9°	5.50
4	C2-C3-C4-Cl5 -111°; C1-C2-C6-O7 24°; C2-C6-O8-H15 8°	5.95
5	C2-C3-C4-Cl5 -102°; C1-C2-C6-O7 179°; C2-C6-O8-H15 1°	6.29

C=C[C@H]1O[C@H](C#CO)N[C@H]1CO:

conformer	shape	relative energy (kcal/mol)
1	C1-C2-C3-O4 131°; N9-C10-C11-O12 -56°; C10-C11-O12-H23 44°; hydrogen bond O12-H···N9 2.25 Å	0.00
2	C1-C2-C3-O4 -3°; N9-C10-C11-O12 -56°; C10-C11-O12-H23 44°; hydrogen bond O12-H···N9 2.24 Å	0.03
3	C1-C2-C3-O4 0°; N9-C10-C11-O12 60°; C10-C11-O12-H23 68°	1.50
4	C1-C2-C3-O4 -10°; N9-C10-C11-O12 177°; C10-C11-O12-H23 173°	2.38

C=C[C@H]1O[C@H](C#CO)N[C@@H]1CO:

conformer	shape	relative energy (kcal/mol)
1	C1-C2-C3-O4 130°; N9-C10-C11-O12 -56°; C10-C11-O12-H23 174°	0.00
2	C1-C2-C3-O4 131°; N9-C10-C11-O12 -57°; C10-C11-O12-H23 172°	0.03
3	C1-C2-C3-O4 -3°; N9-C10-C11-O12 64°; C10-C11-O12-H23 -43°	0.52
4	C1-C2-C3-O4 -141°; N9-C10-C11-O12 52°; C10-C11-O12-H23 -42°; hydrogen bond O12-H···N9 2.22 Å	1.05

C=C[C@H]1O[C@@H](C#CO)N[C@@H]1CO:

conformer	shape	relative energy (kcal/mol)
1	C1-C2-C3-O4 129°; N9-C10-C11-O12 60°; C10-C11-O12-H23 -49°	0.00
2	C1-C2-C3-O4 129°; N9-C10-C11-O12 -57°; C10-C11-O12-H23 174°	1.52
3	C1-C2-C3-O4 -8°; N9-C10-C11-O12 179°; C10-C11-O12-H23 177°	1.57
4	C1-C2-C3-O4 130°; N9-C10-C11-O12 -57°; C10-C11-O12-H23 174°	1.58
5	C1-C2-C3-O4 129°; N9-C10-C11-O12 64°; C10-C11-O12-H23 -42°	1.94